# Calculated electron affinities of radicals (isolated molecules, 298.15 K, machine-learned potential, ±0.6 kcal/mol)

radical	anion	electron affinity (kcal/mol)
CCOC1C[N]CN1	CCOC1C[N-]CN1	20.5
CCOC1C[N]CC(B(O)O)C1	CCOC1C[N-]CC(B(O)O)C1	25.1
CCOC1C[N]CNC1	CCOC1C[N-]CNC1	25.4
CCOC1CNC[N]1	CCOC1CNC[N-]1	32.3
CCOC1Cc2nc(C)nnc2C1[N]C	CCOC1Cc2nc(C)nnc2C1[N-]C	37.0
CCOC1Cc2cc(CNc3nnco3)cnc2C[N]1	CCOC1Cc2cc(CNc3nnco3)cnc2C[N-]1	38.2
CCOC1C[N]c2cnccc2C1	CCOC1C[N-]c2cnccc2C1	41.7
[CH2]C(=O)C1c2nonc2CC1OCC	[CH2-]C(=O)C1c2nonc2CC1OCC	59.0
CCOC1Cc2cc(C[N]c3nnco3)cnc2CN1	CCOC1Cc2cc(C[N-]c3nnco3)cnc2CN1	64.6
CCOC1Cc2nonc2[C]1C(C)=O	CCOC1Cc2nonc2[C-]1C(C)=O	66.4
CCOC1CNCC(B([O])O)C1	CCOC1CNCC(B([O-])O)C1	75.6